## Effects of one substituent, calculated (gas phase, 298.15 K, machine-learned potential, ±2 kJ/mol)

### Bond dissociation enthalpy

substituent,molecule,product,bond dissociation enthalpy (kJ/mol)
2-thienyl,O=CCC(Br)c1cccs1,O=CC[C](Br)c1cccs1 + [H],352.6
methylthio,CSC(Br)CC=O,CS[C](Br)CC=O + [H],385.0
methyl,CC(Br)CC=O,C[C](Br)CC=O + [H],407.7
ethyl,CCC(Br)CC=O,CC[C](Br)CC=O + [H],411.9
difluoromethyl,O=CCC(Br)C(F)F,O=CC[C](Br)C(F)F + [H],412.9
trifluoromethoxy,O=CCC(Br)OC(F)(F)F,O=CC[C](Br)OC(F)(F)F + [H],414.3
H,O=CCCBr,O=CC[CH]Br + [H],415.4

### Exchange of bromine for chlorine with Cl

substituent,molecule,product,reaction enthalpy (kJ/mol)
H,CC(Br)CC#N,CC(Cl)CC#N + Br,7.0
methyl,CCC(Br)CC#N,CCC(Cl)CC#N + Br,7.3
hydroxy,N#CCC(Br)CO,N#CCC(Cl)CO + Br,7.7
benzyl,N#CCC(Br)CCc1ccccc1,N#CCC(Cl)CCc1ccccc1 + Br,7.9
dimethylamino,CN(C)CC(Br)CC#N,CN(C)CC(Cl)CC#N + Br,7.9
chloro,N#CCC(Br)CCl,N#CCC(Cl)CCl + Br,8.3

### Imine formation with methylamine with CN

substituent,molecule,product,reaction enthalpy (kJ/mol)
H,COC(=O)C=O,CN=CC(=O)OC + O,-36.0
methoxycarbonyl,COC(=O)C(=O)C(=O)OC,CN=C(C(=O)OC)C(=O)OC + O,-35.9
propynyl,CC#CC(=O)C(=O)OC,CC#CC(=NC)C(=O)OC + O,-32.9
4-chlorophenyl,COC(=O)C(=O)c1ccc(Cl)cc1,CN=C(C(=O)OC)c1ccc(Cl)cc1 + O,-19.3
2-hydroxyethyl,COC(=O)C(=O)CCO,CN=C(CCO)C(=O)OC + O,-17.6
4-methylphenyl,COC(=O)C(=O)c1ccc(C)cc1,CN=C(C(=O)OC)c1ccc(C)cc1 + O,-17.0
cyclopropyl,COC(=O)C(=O)C1CC1,CN=C(C(=O)OC)C1CC1 + O,-4.5